Isomers (calculated, isolated molecules, 298.15 K)

C14H27BO2 (±1.1 kJ/mol):

isomer                                            enthalpy above the lowest of these (kJ/mol)
CC(C)(C)[C@@H]1CCC[C@@H]2CC[C@H](B(O)O)C[C@@H]21  0.0
CC(C)(C)[C@@H]1CCC[C@@H]2CC[C@H](B(O)O)C[C@H]21   2.1
CC(C)(C)[C@@H]1CCC[C@@H]2CC[C@@H](B(O)O)C[C@H]21  2.3
CC(C)(C)[C@@H]1CCC[C@H]2CC[C@@H](B(O)O)C[C@@H]21  27.5

C5H7F2N (±0.8 kJ/mol):

isomer         enthalpy above the lowest of these (kJ/mol)
FC/C=C/C=N/CF  0.0
FC/C=C\C=N\CF  9.8
FC/C=C/C=N\CF  19.4
FC/C=C\C=N/CF  31.6

C9H10FN (±0.9 kJ/mol):

isomer            enthalpy above the lowest of these (kJ/mol)
FCC/N=C/c1ccccc1  0.0
FCC/N=C\c1ccccc1  23.0

C5H9BrF2O (±1.7 kJ/mol):

isomer               enthalpy above the lowest of these (kJ/mol)
OCCC[C@@H](Br)C(F)F  0.0
CO[C@@H](Br)CCC(F)F  10.9

C15H17NO (±1.1 kJ/mol):

isomer                            enthalpy above the lowest of these (kJ/mol)
CC(C)(C)/C=C/C(=O)Cc1ccc(C#N)cc1  0.0
CC(C)(C)/C=C\C(=O)Cc1ccc(C#N)cc1  23.6

C10H14N2 (±2 kJ/mol):

isomer                     enthalpy above the lowest of these (kJ/mol)
Cc1ccc(/C=N/CCN)cc1        0.0
CN(C)/C=C/c1ccc(N)cc1      28.0
C=CC[C@@H](C=C)N/C=C/CC#N  167.2